Computed conformers of Cc1ccc([C@H]2C(=O)NC(=O)[C@@H]2[S@@](C)=O)cc1 (isolated molecules, atoms numbered as in the SMILES, hydrogens last, from a machine-learned potential, ±0.4 kJ/mol)

conformer: shape, relative energy (kJ/mol)
1: C4-C5-C6-C7 170°; C10-C12-S13-C14 78°, 0.00
2: C4-C5-C6-C7 -9°; C10-C12-S13-C14 78°, 0.13
3: C4-C5-C6-C7 -69°; C10-C12-S13-C14 170°, 2.09
4: C4-C5-C6-C7 -76°; C10-C12-S13-C14 -44°, 18.07
5: C4-C5-C6-C7 160°; C10-C12-S13-C14 -41°, 20.14